**Calculated geometry (gas phase, Å, at the energy minimum)**

22
C9H9NO3
C -0.422 -0.662 0.729
N 1.905 -2.072 1.358
C -3.091 1.172 -0.886
H 2.722 0.672 -1.591
H 0.681 -3.434 2.293
H -3.532 1.138 -1.876
H -3.835 0.959 -0.122
H -2.679 2.162 -0.696
H 2.923 -0.596 0.381
C 2.360 1.468 -0.941
O -1.603 -0.002 0.504
C 0.994 1.136 -0.395
O 0.072 1.914 -0.533
O -1.431 -0.366 -1.717
H 2.285 2.395 -1.499
C 1.937 -0.931 0.671
C 0.701 -2.506 1.735
C 0.822 -0.162 0.324
H 3.080 1.592 -0.132
H -1.440 -2.232 1.758
C -0.483 -1.844 1.444
C -1.966 0.197 -0.808

Structure: CC(=O)Oc1ccncc1C(C)=O

34
C8H19N2O3PS
H -2.322 -0.357 -1.348
H 2.508 1.203 1.357
H 2.028 2.033 -0.893
O -0.764 3.148 -0.644
H -2.519 1.119 0.357
H 2.389 -1.515 0.266
C 2.646 0.509 0.532
C 0.143 -1.041 -2.732
C 0.819 -0.805 1.253
O 0.002 -0.458 0.106
P -0.321 0.695 -2.340
H 3.707 0.470 0.296
H -2.518 0.077 -3.052
O 0.510 2.535 1.393
C -2.119 0.412 -2.094
N 0.395 -2.120 1.613
H 1.224 -1.142 -2.824
H 2.212 0.424 -1.566
H -2.615 1.345 -1.835
H -1.118 -1.496 2.993
S -0.381 2.161 0.327
H 0.632 -0.043 2.024
C 0.344 0.728 -0.570
H -0.291 -1.277 -3.704
H -1.667 -1.924 1.362
N 2.213 -0.813 0.978
H -0.222 -1.744 -1.985
H 1.062 -2.474 2.284
C -1.846 1.534 1.098
C 1.859 0.974 -0.690
H -1.579 0.795 1.845
C -0.958 -2.176 2.147
H -1.166 -3.191 2.478
H -2.285 2.412 1.568

Structure: CN[C@H]1NCC[C@](P(C)C)(S(C)(=O)=O)O1

31
C14H15NS
H -2.925 -2.109 1.687
H 2.192 -0.207 2.106
H 3.238 2.238 0.936
C -1.975 -1.784 1.282
C 0.167 2.510 -1.393
H 1.401 -0.656 -0.161
N -0.168 -1.818 -1.929
C 2.556 2.558 -1.080
C -0.008 2.252 -0.037
H -0.996 2.114 0.377
H -0.695 2.590 -2.040
H 1.107 -0.355 3.493
H -2.305 -3.541 -1.449
H -1.279 -1.003 3.159
C 1.448 2.656 -1.917
C -1.050 -1.169 2.115
C 1.173 -0.041 2.453
H -0.960 -1.849 -2.548
C 2.384 2.309 0.277
H 1.583 2.854 -2.971
C -1.719 -1.997 -0.070
H -3.073 -1.985 -1.749
C -2.727 -2.660 -0.962
C 0.451 -0.977 0.252
C 1.101 2.147 0.802
C 0.179 -0.761 1.598
H 3.552 2.681 -1.481
S 0.883 1.767 2.517
H 0.550 -1.209 -2.287
C -0.485 -1.580 -0.588
H -3.598 -2.972 -0.391

Structure: Cc1ccc(CSc2ccccc2)cc1N